Conformers of C=C[C@H]1CC[C@H](CO[C@]2(Br)CC[C@H](CCO)N2)C[C@H](C)N1 (calculated, isolated molecules, atoms numbered as in the SMILES, hydrogens last, ±0.4 kJ/mol)

conformer	shape	energy above the lowest (kJ/mol)
1	C1-C2-C3-C4 110°; C5-C6-C7-O8 179°; C6-C7-O8-C9 -178°; C7-O8-C9-Br10 69°; C12-C13-C14-C15 173°	0.00
2	C1-C2-C3-C4 0°; C5-C6-C7-O8 173°; C6-C7-O8-C9 170°; C7-O8-C9-Br10 66°; C12-C13-C14-C15 69°	2.68
3	C1-C2-C3-C4 0°; C5-C6-C7-O8 -63°; C6-C7-O8-C9 -168°; C7-O8-C9-Br10 71°; C12-C13-C14-C15 77°	3.47
4	C1-C2-C3-C4 -136°; C5-C6-C7-O8 59°; C6-C7-O8-C9 99°; C7-O8-C9-Br10 66°; C12-C13-C14-C15 -170°	5.34